Computed conformers of C=C/C=C(\O)CCC (gas phase, atoms numbered as in the SMILES, hydrogens last, ±0.4 kJ/mol)

{"conformer": "1", "shape": "C1-C2-C3-C4 178°; C3-C4-O5-H13 -1°; C3-C4-C6-C7 117°; C4-C6-C7-C8 -63°", "delta_e_kj_per_mol": 0.0}
{"conformer": "2", "shape": "C1-C2-C3-C4 179°; C3-C4-O5-H13 -1°; C3-C4-C6-C7 114°; C4-C6-C7-C8 179°", "delta_e_kj_per_mol": 0.7}
{"conformer": "3", "shape": "C1-C2-C3-C4 180°; C3-C4-O5-H13 0°; C3-C4-C6-C7 0°; C4-C6-C7-C8 -180°", "delta_e_kj_per_mol": 2.1}
{"conformer": "4", "shape": "C1-C2-C3-C4 40°; C3-C4-O5-H13 5°; C3-C4-C6-C7 122°; C4-C6-C7-C8 -61°", "delta_e_kj_per_mol": 3.2}
{"conformer": "5", "shape": "C1-C2-C3-C4 -179°; C3-C4-O5-H13 -179°; C3-C4-C6-C7 1°; C4-C6-C7-C8 179°", "delta_e_kj_per_mol": 4.5}